Calculated bond dissociation enthalpies (isolated molecules, 298.15 K, from a machine-learned potential, ±2 kJ/mol)

**C#CCS(=O)(=O)NCO**

bond	radicals formed	bond dissociation enthalpy (kJ/mol)
C-C	[C]#C + [CH2]S(=O)(=O)NCO	522
C-S	C#C[CH2] + O=[S](=O)NCO	264
N-S	C#CC[S](=O)=O + [NH]CO	325
C-N	C#CCS([NH])(=O)=O + [CH2]O	389
C-O	C#CCS(=O)(=O)N[CH2] + [OH]	406
C-H	[C]#CCS(=O)(=O)NCO + [H]	561
C-H	C#C[CH]S(=O)(=O)NCO + [H]	382
N-H	C#CCS(=O)(=O)[N]CO + [H]	444
C-H	C#CCS(=O)(=O)N[CH]O + [H]	408
O-H	C#CCS(=O)(=O)NC[O] + [H]	450

**C#CCS(=O)(=O)NCS**

bond	radicals formed	bond dissociation enthalpy (kJ/mol)
C-C	[C]#C + [CH2]S(=O)(=O)NCS	523
C-S	C#C[CH2] + O=[S](=O)NCS	261
N-S	C#CC[S](=O)=O + [NH]CS	315
C-N	C#CCS([NH])(=O)=O + [CH2]S	352
C-S	C#CCS(=O)(=O)N[CH2] + [SH]	301
C-H	[C]#CCS(=O)(=O)NCS + [H]	561
C-H	C#C[CH]S(=O)(=O)NCS + [H]	382
N-H	C#CCS(=O)(=O)[N]CS + [H]	425
C-H	C#CCS(=O)(=O)N[CH]S + [H]	390
S-H	C#CCS(=O)(=O)NC[S] + [H]	371

**C#CCS(=O)(=O)NCS(C)(=O)=O**

bond	radicals formed	bond dissociation enthalpy (kJ/mol)
C-C	[C]#C + [CH2]S(=O)(=O)NCS(C)(=O)=O	524
C-S	C#C[CH2] + CS(=O)(=O)CN[S](=O)=O	264
N-S	C#CC[S](=O)=O + CS(=O)(=O)C[NH]	319
C-N	C#CCS([NH])(=O)=O + [CH2]S(C)(=O)=O	388
C-S	C#CCS(=O)(=O)N[CH2] + C[S](=O)=O	287
C-S	C#CCS(=O)(=O)NC[S](=O)=O + [CH3]	306
C-H	[C]#CCS(=O)(=O)NCS(C)(=O)=O + [H]	562
C-H	C#C[CH]S(=O)(=O)NCS(C)(=O)=O + [H]	384
N-H	C#CCS(=O)(=O)[N]CS(C)(=O)=O + [H]	442
C-H	C#CCS(=O)(=O)N[CH]S(C)(=O)=O + [H]	397
C-H	C#CCS(=O)(=O)NCS([CH2])(=O)=O + [H]	438

**C#CCS(=O)(=O)NC[N+](=O)[O-]**

bond	radicals formed	bond dissociation enthalpy (kJ/mol)
C-C	[C]#C + [CH2]S(=O)(=O)NC[N+](=O)[O-]	523
C-S	C#C[CH2] + O=[N+]([O-])CN[S](=O)=O	262
N-S	C#CC[S](=O)=O + [NH]C[N+](=O)[O-]	313
C-N	C#CCS([NH])(=O)=O + [CH2][N+](=O)[O-]	380
C-H	[C]#CCS(=O)(=O)NC[N+](=O)[O-] + [H]	563
C-H	C#C[CH]S(=O)(=O)NC[N+](=O)[O-] + [H]	380
N-H	C#CCS(=O)(=O)[N]C[N+](=O)[O-] + [H]	451
C-H	C#CCS(=O)(=O)N[CH][N+](=O)[O-] + [H]	380
C-N	C#CCS(=O)(=O)N[CH2] + O=[N+][O-]	244

**C#CCS(=O)(=O)NCc1ccccc1**

bond	radicals formed	bond dissociation enthalpy (kJ/mol)
C-C	[C]#C + [CH2]S(=O)(=O)NCc1ccccc1	525
C-S	C#C[CH2] + O=[S](=O)NCc1ccccc1	257
N-S	C#CC[S](=O)=O + [NH]Cc1ccccc1	323
C-N	C#CCS([NH])(=O)=O + [CH2]c1ccccc1	330
C-C	C#CCS(=O)(=O)N[CH2] + [c]1ccccc1	420
C-H	[C]#CCS(=O)(=O)NCc1ccccc1 + [H]	559
C-H	C#C[CH]S(=O)(=O)NCc1ccccc1 + [H]	385
N-H	C#CCS(=O)(=O)[N]Cc1ccccc1 + [H]	432
C-H	C#CCS(=O)(=O)N[CH]c1ccccc1 + [H]	358
C-H	C#CCS(=O)(=O)NCc1[c]cccc1 + [H]	471
C-H	C#CCS(=O)(=O)NCc1c[c]ccc1 + [H]	472
C-H	C#CCS(=O)(=O)NCc1cc[c]cc1 + [H]	473

**C=CCNS(=O)(=O)CC(C)(C)C**

bond	radicals formed	bond dissociation enthalpy (kJ/mol)
C-C	[CH]=C + [CH2]NS(=O)(=O)CC(C)(C)C	398
C-N	[CH2]C=C + CC(C)(C)CS([NH])(=O)=O	307
N-S	C=CC[NH] + CC(C)(C)C[S](=O)=O	308
C-S	C=CCN[S](=O)=O + [CH2]C(C)(C)C	307
C-C	[CH2]S(=O)(=O)NCC=C + C[C](C)C	367
C-C	C=CCNS(=O)(=O)C[C](C)C + [CH3]	351
C-H	[CH]=CCNS(=O)(=O)CC(C)(C)C + [H]	467
C-H	C=[C]CNS(=O)(=O)CC(C)(C)C + [H]	459
C-H	C=C[CH]NS(=O)(=O)CC(C)(C)C + [H]	334
N-H	C=CC[N]S(=O)(=O)CC(C)(C)C + [H]	419
C-H	C=CCNS(=O)(=O)[CH]C(C)(C)C + [H]	413
C-H	[CH2]C(C)(C)CS(=O)(=O)NCC=C + [H]	429

**C=CCNS(=O)(=O)CC(C)C**

bond	radicals formed	bond dissociation enthalpy (kJ/mol)
C-C	[CH]=C + [CH2]NS(=O)(=O)CC(C)C	399
C-N	[CH2]C=C + CC(C)CS([NH])(=O)=O	307
N-S	C=CC[NH] + CC(C)C[S](=O)=O	308
C-S	C=CCN[S](=O)=O + [CH2]C(C)C	310
C-C	[CH2]S(=O)(=O)NCC=C + C[CH]C	377
C-C	C=CCNS(=O)(=O)C[CH]C + [CH3]	362
C-H	[CH]=CCNS(=O)(=O)CC(C)C + [H]	469
C-H	C=[C]CNS(=O)(=O)CC(C)C + [H]	458
C-H	C=C[CH]NS(=O)(=O)CC(C)C + [H]	336
N-H	C=CC[N]S(=O)(=O)CC(C)C + [H]	419
C-H	C=CCNS(=O)(=O)[CH]C(C)C + [H]	418
C-H	C=CCNS(=O)(=O)C[C](C)C + [H]	396
C-H	[CH2]C(C)CS(=O)(=O)NCC=C + [H]	424

**C=CCNS(=O)(=O)CC(F)(F)F**

bond	radicals formed	bond dissociation enthalpy (kJ/mol)
C-C	[CH]=C + [CH2]NS(=O)(=O)CC(F)(F)F	401
C-N	[CH2]C=C + [NH]S(=O)(=O)CC(F)(F)F	318
N-S	C=CC[NH] + O=[S](=O)CC(F)(F)F	323
C-S	C=CCN[S](=O)=O + [CH2]C(F)(F)F	296
C-C	[CH2]S(=O)(=O)NCC=C + F[C](F)F	405
C-F	C=CCNS(=O)(=O)C[C](F)F + [F]	522
C-H	[CH]=CCNS(=O)(=O)CC(F)(F)F + [H]	467
C-H	C=[C]CNS(=O)(=O)CC(F)(F)F + [H]	459
C-H	C=C[CH]NS(=O)(=O)CC(F)(F)F + [H]	338
N-H	C=CC[N]S(=O)(=O)CC(F)(F)F + [H]	428
C-H	C=CCNS(=O)(=O)[CH]C(F)(F)F + [H]	433